Bond dissociation enthalpies of C=CC1NC(=O)NC1=O, calculated (gas phase, 298.15 K, ±2 kJ/mol)

bond: radicals formed, bond dissociation enthalpy (kJ/mol)
- C-H: C=C[C]1NC(=O)NC1=O + [H] (hydrogen atom), 307.4
- C-C: [CH]=C (vinyl radical) + O=C1[CH]NC(=O)N1, 359.8
- N-H: C=CC1[N]C(=O)NC1=O + [H] (hydrogen atom), 451.7
- C-H: C=[C]C1NC(=O)NC1=O + [H] (hydrogen atom), 460.4
- C-H: [CH]=CC1NC(=O)NC1=O + [H] (hydrogen atom), 469.8
- N-H: C=CC1NC(=O)[N]C1=O + [H] (hydrogen atom), 501.2